(NaBr)8 clusters by shape (±1.7 kJ/mol), calculated:

shape,neighbours per atom,length × width × height (Å),energy above the lowest (kJ/mol)
stack of 2 rings of 8 atoms,3.0,6.8 × 6.8 × 3.1,57
hollow cage,3.0,7.4 × 5.0 × 5.0,39
block of 2 × 2 × 4 atoms,3.5,8.5 × 3.2 × 3.2,0

Lowest (Å):
16
Na8Br8
Na      1.478     -3.692      0.120
Br      1.742      2.281      1.534
Na      2.573     -0.409      1.456
Br     -0.718      4.172      4.371
Na     -0.756      1.378      0.341
Br     -1.916      3.940      0.302
Na      0.323      1.590      3.970
Br      0.174     -4.566      2.397
Br      3.885     -2.884      1.210
Na      0.280      4.625      1.835
Br      0.268     -1.205     -0.127
Na     -2.803      3.233      2.820
Br     -2.113      0.542      2.773
Na     -0.732     -1.903      2.513
Br      1.510     -0.964      4.104
Na      2.475     -3.504      3.505

---

(NaCl)5 clusters by shape (±1.7 kJ/mol):

| shape | neighbours per atom | length × width × height (Å) | energy above the lowest (kJ/mol) |
| --- | --- | --- | --- |
| flat sheet | 2.6 | 10.3 × 3.0 × 0.1 | 51 |
| irregular | 3.0 | 4.7 × 4.6 × 3.0 | 0 |
| flat ring | 2.0 | 7.9 × 7.9 × 0.0 | 101 |

Lowest (Å):
Cl (-2.69, -2.63, -4.28); Na (-1.12, -3.96, -2.84); Na (-0.30, -0.37, 0.44); Cl (-2.84, -0.58, -0.05); Na (-2.20, -0.88, -2.56); Na (0.86, -3.63, 0.14); Na (-2.31, -2.98, 0.95); Cl (-0.01, -2.27, 2.15); Cl (0.35, -1.79, -1.75); Cl (-1.27, -4.99, -0.45)

---

(SiC)18 clusters by shape (±1.7 kJ/mol):

| shape | neighbours per atom | length × width × height (Å) | energy above the lowest of the shapes tried (kJ/mol) |
| --- | --- | --- | --- |
| hollow cage | 3.0 | 7.8 × 5.5 × 5.0 | 0 |
| stack of 6 rings of 6 atoms | 3.7 | 9.4 × 4.0 × 3.5 | 977 |

Lowest (Å):
atom,x,y,z
C,0.219,1.847,-3.887
Si,-1.382,1.002,-3.667
Si,-0.220,2.490,-2.242
C,-1.963,2.005,-2.276
Si,1.531,0.695,-3.674
C,-1.723,-0.710,-3.883
Si,-0.191,-1.674,-3.672
C,1.462,-1.113,-3.891
C,0.765,2.602,-0.769
C,2.697,0.699,-2.288
Si,2.142,1.443,-0.783
Si,-2.325,1.148,-0.772
Si,-0.173,2.584,0.770
C,-1.865,1.971,0.764
Si,-2.056,-1.416,-2.240
C,-2.640,-0.623,-0.763
C,-0.765,-2.683,-2.282
Si,2.245,-1.053,-2.250
C,1.855,-1.960,-0.775
Si,0.163,-2.573,-0.780
C,2.631,0.635,0.753
Si,2.315,-1.137,0.762
C,0.755,2.695,2.271
Si,2.046,1.428,2.229
Si,-2.254,1.064,2.240
Si,0.181,1.686,3.661
C,-1.471,1.125,3.881
Si,-2.151,-1.432,0.773
C,-2.706,-0.688,2.278
C,-0.775,-2.590,0.759
C,1.954,-1.994,2.266
Si,0.210,-2.478,2.232
C,1.714,0.721,3.873
Si,1.372,-0.991,3.657
Si,-1.541,-0.684,3.664
C,-0.228,-1.835,3.877

---

(ZnS)10 clusters by shape (±0.017 eV):

shape                         neighbours per atom  length × width × height (Å)  energy above the lowest of the shapes tried (eV)
stack of 2 rings of 10 atoms  3.0                  7.4 × 7.1 × 2.8              2.23
hollow cage                   3.0                  6.5 × 6.5 × 5.0              0.00
block of 2 × 2 × 5 atoms      3.6                  9.3 × 2.9 × 2.9              2.93

Lowest (Å):
S 1.056 -1.251 3.526
Zn -0.715 0.259 3.215
Zn 1.730 0.356 2.044
S 0.482 2.151 2.884
Zn -0.298 -2.208 1.960
S -2.245 -0.958 2.072
S 2.607 0.024 -0.023
S 0.500 -3.566 0.396
Zn 1.727 -1.936 -0.753
Zn -0.331 2.815 0.929
Zn 1.701 1.633 -1.342
S 1.002 3.712 -0.689
Zn -2.253 -0.006 0.005
S -2.277 2.260 -0.201
Zn -0.721 -2.913 -1.393
S -2.266 -1.321 -1.854
S 1.029 -2.416 -2.878
S 0.447 1.447 -3.311
Zn -0.336 -0.589 -2.905
Zn -0.760 2.664 -1.833